## Bonds broken and formed (computed, isolated molecules, 298.15 K, bond dissociation enthalpies in kJ/mol, ±2 kJ/mol)

CN(C)c1nc(C2CC2)co1 + Cl -> CN(C)c1nc(Cl)co1 + C1CC1; broken C-C in CN(C)c1nc(C2CC2)co1 505.9, Cl-H in Cl 431.1; formed C-Cl in CN(C)c1nc(Cl)co1 420.6, C-H in C1CC1 454.7; ΔH 937.0 - 875.3 = 61.7 kJ/mol

CCOC(F)(F)F + Cl -> CCCl + OC(F)(F)F; broken C-O in CCOC(F)(F)F 416.4, Cl-H in Cl 431.1; formed C-Cl in CCCl 354.2, O-H in OC(F)(F)F 500.1; ΔH 847.5 - 854.3 = -6.8 kJ/mol